## Proton affinities of C=CCC(=O)CC=C (calculated, isolated molecules, 298.15 K, from a machine-learned potential, ±0.5 kcal/mol)

ion formed,atom,proton affinity (kcal/mol)
C=CCC(=[OH+])CC=C,O,203.0